# Calculated tautomeric equilibria (gas phase, 298.15 K, from a machine-learned potential, ±1.7 kJ/mol)

tautomer A: tautomer B; ΔH (A to B) (kJ/mol); ΔG (A to B) (kJ/mol); B at equilibrium (%)
O=C1C(=S)C=CCC1S: Oc1c(S)cccc1S; -113.8; -113.0; >99
OC1=C(S)CC=CC1=S: Oc1c(S)cccc1S; -64.1; -66.0; >99
OC1=C(S)C=CCC1=S: Oc1c(S)cccc1S; -73.2; -74.5; >99
O=C1C(=S)CCCC1=S: Oc1c(S)cccc1S; -146.3; -146.1; >99